Reaction enthalpies from bond strengths, computed (gas phase, 298.15 K, bond dissociation enthalpies in kcal/mol, ±0.5 kcal/mol)

2-dimethylaminothiophene, CN(C)c1cccs1 + hydrogen, [H][H] → CNc1cccs1 + methane, C
Broken: N-C in 2-dimethylaminothiophene, CN(C)c1cccs1 61.7, H-H in hydrogen, [H][H] 104.1
Formed: N-H in CNc1cccs1 78.2, C-H in methane, C 104.7
ΔH = 165.8 - 182.9 = -17.1 kcal/mol